Relaxed molecules, computed positions (Å). Atoms in the order of the SMILES, hydrogens last

C=CCN/C=C\C(C)=O

Double bonds: C1=C2, C5=C6, C7=O9

Positions:
C1 -2.128 1.808 0.145
C2 -2.844 0.688 0.111
C3 -2.266 -0.700 0.094
N4 -0.830 -0.744 0.191
C5 -0.030 -0.705 -0.882
C6 1.327 -0.538 -0.843
C7 2.026 -0.320 0.397
C8 3.513 -0.071 0.338
O9 1.450 -0.298 1.492
H10 -1.047 1.786 0.167
H11 -2.611 2.773 0.153
H12 -3.928 0.738 0.094
H13 -2.565 -1.208 -0.826
H14 -2.691 -1.279 0.916
H15 -0.355 -0.568 1.073
H16 -0.532 -0.831 -1.835
H17 1.877 -0.557 -1.770
H18 3.978 -0.595 -0.495
H19 3.685 0.997 0.202
H20 3.968 -0.375 1.276

CC(C)[C@@H](N)C(=O)NCC(F)(F)F

Double bond: C6=O7

Positions:
C1 1.768 -1.464 2.305
C2 1.110 -0.324 1.539
C3 -0.263 0.006 2.114
C4 1.041 -0.644 0.038
N5 0.235 -1.808 -0.330
C6 0.587 0.601 -0.726
O7 1.020 1.708 -0.463
N8 -0.309 0.363 -1.716
C9 -0.855 1.427 -2.503
C10 -2.298 1.690 -2.142
F11 -2.798 2.678 -2.890
F12 -3.058 0.604 -2.352
F13 -2.443 2.030 -0.862
H14 2.757 -1.692 1.908
H15 1.881 -1.202 3.357
H16 1.164 -2.372 2.258
H17 1.733 0.567 1.623
H18 -0.739 0.822 1.571
H19 -0.170 0.308 3.156
H20 -0.929 -0.860 2.094
H21 2.058 -0.833 -0.312
H22 0.761 -2.659 -0.192
H23 -0.587 -1.873 0.257
H24 -0.569 -0.600 -1.860
H25 -0.284 2.330 -2.301
H26 -0.818 1.199 -3.567